Bond strengths of NC=CC=Cc1ccc(Cl)cc1 (calculated, isolated molecules, 298.15 K, machine-learned potential, ±0.02 eV):

bond	radicals formed	bond dissociation enthalpy (eV)
C-C	[CH]=CN + [CH]=Cc1ccc(Cl)cc1	5.170
C-C	[CH]=CC=CN + Clc1cc[c]cc1	5.157
C-H	NC=CC=Cc1c[c]c(Cl)cc1 + hydrogen atom ([H])	4.945
C-H	NC=CC=Cc1[c]cc(Cl)cc1 + hydrogen atom ([H])	4.895
C-H	N[C]=CC=Cc1ccc(Cl)cc1 + hydrogen atom ([H])	4.656
C-H	NC=CC=[C]c1ccc(Cl)cc1 + hydrogen atom ([H])	4.608
C-N	amino radical ([NH2]) + [CH]=CC=Cc1ccc(Cl)cc1	4.496
C-H	NC=[C]C=Cc1ccc(Cl)cc1 + hydrogen atom ([H])	4.388
C-H	NC=C[C]=Cc1ccc(Cl)cc1 + hydrogen atom ([H])	4.297
C-Cl	NC=CC=Cc1cc[c]cc1 + chlorine atom ([Cl])	4.224
N-H	[NH]C=CC=Cc1ccc(Cl)cc1 + hydrogen atom ([H])	3.416